Acidities of COCC(C)=O, calculated (gas phase, 298.15 K, machine-learned potential, ±0.4 kcal/mol)

ion formed: atom | deprotonation enthalpy (kcal/mol)
[CH2-]C(=O)COC: C | 365.3
CO[CH-]C(C)=O: C | 365.9